Enthalpies of isomers, calculated (isolated molecules, 298.15 K):

C8H10O5 (±0.01 eV):

isomer: ΔH relative to the lowest isomer listed (eV)
CC(=O)CC(=O)/C=C(\O)OC(C)=O: 0.000
CC(=O)CC(=O)/C=C(/O)OC(C)=O: 0.302

C14H20N4O3S (±0.014 eV):

C#C[C@@]1(CCO)c2nsnc2C[C@H](N(N)C(=O)O)[C@H]1C(C)C: 0.000
C#C[C@@]1(CCO)c2nsnc2C[C@@H](N(N)C(=O)O)[C@@H]1C(C)C: 0.041
C#C[C@@]1(CCO)c2nsnc2C[C@@H](N(N)C(=O)O)[C@H]1C(C)C: 0.093
C#C[C@@]1(CCO)c2nsnc2C[C@H](N(N)C(=O)O)[C@@H]1C(C)C: 0.150

C11H15NO3 (±0.03 eV):

NC[C@@H](CCC(=O)O)Oc1ccccc1: 0.000
COCCOC(=O)Cc1ccc(N)cc1: 0.440
N=C(COc1ccccc1)OCCCO: 1.128
CO/C(Cc1ccc(OC)cc1)=N/CO: 1.366
COCCCCc1ccc([N+](=O)[O-])cc1: 3.330

C5H7NO (±0.007 eV):

N#C[C@@H]1C[C@@H]1CO: 0.000
N#C[C@@H]1C[C@H]1CO: 0.029

C4H8BFO3 (±0.008 eV):

OB(O)[C@@H]1CCO[C@@H]1F: 0.000
OB(O)[C@@H]1CCO[C@H]1F: 0.140

C13H20N2O5S3 (±0.014 eV):

CS[C@@H]1C[C@@H](NO)[C@H](S(=O)(=O)Nc2ccccc2)[C@H]1S(C)(=O)=O: 0.000
CS[C@@H]1C[C@H](NO)[C@@H](S(=O)(=O)Nc2ccccc2)[C@@H]1S(C)(=O)=O: 0.142
CS[C@@H]1C[C@@H](NO)[C@@H](S(=O)(=O)Nc2ccccc2)[C@@H]1S(C)(=O)=O: 0.178
CS[C@@H]1C[C@@H](NO)[C@@H](S(=O)(=O)Nc2ccccc2)[C@H]1S(C)(=O)=O: 0.246

C10H8Cl2 (±0.02 eV):

ClC1=C[C@@H](c2ccc(Cl)cc2)C1: 0.000
ClCCC#Cc1ccc(Cl)cc1: 0.128
Clc1ccc([C@@H]2[C@H]3[C@@H](Cl)[C@@H]23)cc1: 0.780

C14H16S (±0.011 eV):

C#CC[C@@H](C=C)C[C@@H](C=C)c1cccs1: 0.000
C#CC[C@@H](C=C)C[C@H](C=C)c1cccs1: 0.011